Distorted molecules: calculated positions (Å) and forces (eV/Å, ±0.009); atoms in the order of the SMILES, hydrogens last

N[C@](O)([SiH3])CCl:

Energy above the relaxed shape: 1.010 eV

Positions:
N1 1.253 0.801 0.338
C2 0.120 0.090 -0.203
O3 -0.047 0.227 -1.614
Si4 -1.217 0.954 0.693
C5 0.228 -1.375 0.174
Cl6 1.659 -2.131 -0.615
H7 1.246 1.761 0.022
H8 2.124 0.378 0.038
H9 0.668 -0.260 -2.041
H10 -2.650 0.267 -0.084
H11 -1.399 2.297 0.352
H12 -1.476 0.534 2.005
H13 0.363 -1.497 1.244
H14 -0.634 -1.933 -0.177

Forces:
N1 0.698 0.034 0.003
C2 1.086 -0.312 -0.632
O3 -0.079 0.082 0.262
Si4 -4.521 -2.507 -2.471
C5 -0.116 -0.007 0.063
Cl6 -0.018 0.081 0.026
H7 0.080 0.002 -0.073
H8 0.146 0.040 0.053
H9 -0.017 -0.007 0.063
H10 2.015 1.025 1.174
H11 0.392 1.677 -0.066
H12 0.336 -0.139 1.571
H13 0.009 -0.038 0.013
H14 -0.011 0.070 0.016

[N-]=[N+]=N[C@H]1C[C@H](Br)CO1:

Energy above the relaxed shape: 0.239 eV

Positions:
N1 3.010 -1.531 1.663
N2 2.333 -0.733 1.233
N3 1.690 0.183 0.705
C4 0.242 0.097 0.991
C5 -0.444 1.170 0.167
C6 -0.473 0.456 -1.210
Br7 -1.896 1.183 -2.345
C8 -0.865 -0.979 -0.749
O9 -0.301 -1.129 0.562
H10 0.076 0.172 2.065
H11 -1.437 1.361 0.572
H12 0.123 2.094 0.123
H13 0.385 0.512 -1.716
H14 -0.426 -1.716 -1.419
H15 -1.941 -1.139 -0.686

Forces:
N1 -0.034 0.036 -0.019
N2 0.051 -0.050 0.023
N3 -0.018 -0.001 -0.008
C4 -0.059 0.059 -0.018
C5 0.612 -0.137 -0.623
C6 -4.855 -0.452 3.167
Br7 0.388 -0.071 0.015
C8 0.751 0.345 -0.477
O9 -0.029 0.032 -0.047
H10 0.002 0.001 0.013
H11 -0.023 -0.110 -0.272
H12 0.014 0.055 0.130
H13 3.207 0.201 -1.885
H14 -0.041 -0.150 0.076
H15 0.031 0.243 -0.075